Acidities of N=C(O)CCl (computed, gas phase, 298.15 K, ±1.7 kJ/mol):

ion formed: atom | deprotonation enthalpy (kJ/mol)
N=C([O-])CCl: O | 1436